Conformers (computed, isolated molecules, atoms numbered as in the SMILES, hydrogens last, ±0.4 kJ/mol):

C#Cc1[nH]c(C#N)c2c1S[C@@H](Cc1ncn[nH]1)[C@@H]2N(C)C

{"conformer": "1", "shape": "S10-C11-C12-C13 70°; C11-C12-C13-N14 97°; C11-C18-N19-C20 -68°", "energy_above_the_lowest_kj_per_mol": 0.0}
{"conformer": "2", "shape": "S10-C11-C12-C13 -170°; C11-C12-C13-N14 175°; C11-C18-N19-C20 163°; hydrogen bond N17-H···N19 2.05 Å", "energy_above_the_lowest_kj_per_mol": 2.1}
{"conformer": "3", "shape": "S10-C11-C12-C13 69°; C11-C12-C13-N14 97°; C11-C18-N19-C20 -163°", "energy_above_the_lowest_kj_per_mol": 8.6}
{"conformer": "4", "shape": "S10-C11-C12-C13 -65°; C11-C12-C13-N14 -107°; C11-C18-N19-C20 -67°", "energy_above_the_lowest_kj_per_mol": 9.5}

C#Cc1[nH]c(C#N)c2c1S[C@@H](Cc1ncn[nH]1)[C@H]2N(C)C

{"conformer": "1", "shape": "S10-C11-C12-C13 -173°; C11-C12-C13-N14 100°; C11-C18-N19-C20 71°; hydrogen bond N17-H···N19 2.22 Å", "energy_above_the_lowest_kj_per_mol": 0.0}
{"conformer": "2", "shape": "S10-C11-C12-C13 47°; C11-C12-C13-N14 -103°; C11-C18-N19-C20 82°; hydrogen bond N17-H···N19 2.23 Å", "energy_above_the_lowest_kj_per_mol": 13.2}
{"conformer": "3", "shape": "S10-C11-C12-C13 -61°; C11-C12-C13-N14 -70°; C11-C18-N19-C20 75°", "energy_above_the_lowest_kj_per_mol": 13.3}
{"conformer": "4", "shape": "S10-C11-C12-C13 -65°; C11-C12-C13-N14 75°; C11-C18-N19-C20 -161°", "energy_above_the_lowest_kj_per_mol": 19.0}

C#Cc1[nH]c(O)nc1C(F)F

{"conformer": "1", "shape": "N4-C5-O6-H14 179°; N7-C8-C9-F10 -161°", "energy_above_the_lowest_kj_per_mol": 0.0}
{"conformer": "2", "shape": "N4-C5-O6-H14 -2°; N7-C8-C9-F10 120°", "energy_above_the_lowest_kj_per_mol": 26.1}

15
C#Cc1[nH]c(O)nc1C(F)F conformer 1, 0.0 kJ/mol
C 2.4134 1.8735 0.8858
C 1.4661 1.1615 0.6579
C 0.3451 0.3337 0.4320
N -0.5551 0.0236 1.4458
C -1.4926 -0.7760 0.9003
O -2.4920 -1.2361 1.6574
N -1.2933 -1.0182 -0.3643
C -0.1420 -0.3215 -0.6686
C 0.3803 -0.3417 -2.0587
F 1.6857 0.0200 -2.0812
F -0.2920 0.5510 -2.8366
H 3.2532 2.4977 1.0645
H -0.5043 0.3264 2.4015
H -3.0490 -1.7717 1.0835
H 0.2765 -1.3222 -2.5195

15
C#Cc1[nH]c(O)nc1C(F)F conformer 2, 26.1 kJ/mol
C 2.7594 1.3410 -0.3555
C 1.6473 0.8760 -0.2972
C 0.3438 0.3409 -0.2401
N -0.6666 0.7409 -1.1071
C -1.7740 0.0312 -0.7721
O -2.9537 0.1481 -1.3954
N -1.5717 -0.7816 0.2233
C -0.2505 -0.5959 0.5627
C 0.3465 -1.3729 1.6795
F 1.3964 -2.1205 1.2453
F 0.8379 -0.5459 2.6405
H 3.7434 1.7377 -0.3925
H -0.5615 1.4225 -1.8369
H -2.9076 0.8127 -2.0853
H -0.3892 -2.0342 2.1308

C#Cc1[nH]c(OC)c(C(N)=O)c1N

{"conformer": "1", "shape": "N4-C5-O6-C7 -1°; C5-C8-C9-N10 -6°; C8-C9-N10-H19 3°; C8-C12-N13-H21 19°; hydrogen bond N13-H···O11 2.08 Å", "energy_above_the_lowest_kj_per_mol": 0.0}
{"conformer": "2", "shape": "N4-C5-O6-C7 -93°; C5-C8-C9-N10 7°; C8-C9-N10-H19 169°; C8-C12-N13-H21 -158°; hydrogen bond N13-H···O11 2.13 Å", "energy_above_the_lowest_kj_per_mol": 0.2}
{"conformer": "3", "shape": "N4-C5-O6-C7 119°; C5-C8-C9-N10 -165°; C8-C9-N10-H19 20°; C8-C12-N13-H21 59°", "energy_above_the_lowest_kj_per_mol": 7.8}
{"conformer": "4", "shape": "N4-C5-O6-C7 133°; C5-C8-C9-N10 167°; C8-C9-N10-H19 -20°; C8-C12-N13-H21 -179°", "energy_above_the_lowest_kj_per_mol": 8.5}

C#Cc1[nH]c(Sc2ncncc2NC)nc1OC

{"conformer": "1", "shape": "N4-C5-S6-C7 17°; C5-S6-C7-N8 -16°; C11-C12-N13-C14 11°; N15-C16-O17-C18 2°; hydrogen bond N4-H···N8 1.98 Å", "energy_above_the_lowest_kj_per_mol": 0.0}
{"conformer": "2", "shape": "N4-C5-S6-C7 92°; C5-S6-C7-N8 -117°; C11-C12-N13-C14 10°; N15-C16-O17-C18 1°; hydrogen bond N13-H···N15 2.10 Å", "energy_above_the_lowest_kj_per_mol": 6.2}
{"conformer": "3", "shape": "N4-C5-S6-C7 -95°; C5-S6-C7-N8 117°; C11-C12-N13-C14 -11°; N15-C16-O17-C18 -1°; hydrogen bond N13-H···N15 2.07 Å", "energy_above_the_lowest_kj_per_mol": 6.3}

C#Cc1[nH]ccc1NS(=O)(=O)[C@@H]1[C@@H](C#N)NC[C@H]1OC

{"conformer": "1", "shape": "C6-C7-N8-S9 -61°; C7-N8-S9-O10 64°; N8-S9-C12-C13 -67°; C17-C18-O19-C20 -167°", "energy_above_the_lowest_kj_per_mol": 0.0}
{"conformer": "2", "shape": "C6-C7-N8-S9 -46°; C7-N8-S9-O10 65°; N8-S9-C12-C13 -55°; C17-C18-O19-C20 -170°", "energy_above_the_lowest_kj_per_mol": 0.7}
{"conformer": "3", "shape": "C6-C7-N8-S9 60°; C7-N8-S9-O10 170°; N8-S9-C12-C13 -79°; C17-C18-O19-C20 -83°", "energy_above_the_lowest_kj_per_mol": 3.0}
{"conformer": "4", "shape": "C6-C7-N8-S9 36°; C7-N8-S9-O10 -57°; N8-S9-C12-C13 -172°; C17-C18-O19-C20 -173°", "energy_above_the_lowest_kj_per_mol": 3.5}
{"conformer": "5", "shape": "C6-C7-N8-S9 -47°; C7-N8-S9-O10 -164°; N8-S9-C12-C13 -55°; C17-C18-O19-C20 -83°", "energy_above_the_lowest_kj_per_mol": 5.1}